**Geometry, calculated (gas phase, Å, at the energy minimum)**

50
C18H28N2OSi
C -1.737 -1.588 -0.706
H -1.670 -4.751 -0.418
H -4.050 -0.675 -2.771
H -1.681 1.694 -0.137
H 1.378 -3.827 0.623
H 0.525 -4.286 2.104
C -3.073 -0.460 -3.209
H 4.076 5.277 2.486
H 0.386 -1.886 -0.595
C 2.378 2.618 1.252
H -0.397 2.219 -3.280
H -0.842 -0.976 2.032
H 2.094 2.181 0.305
C 0.769 0.134 1.172
C 3.122 3.793 1.265
C -0.464 -1.839 0.099
C 2.382 2.591 3.663
O 0.878 0.252 3.548
N -1.085 -3.954 -0.618
H -1.352 -2.898 -2.427
C -1.828 -2.956 -1.445
H 3.417 4.206 4.617
C 0.603 -3.524 1.330
C 1.195 0.753 2.486
H -2.866 -3.250 -1.606
H 0.212 -0.793 -3.093
H -3.192 0.399 -3.871
Si -1.808 -0.113 -1.873
H 0.598 0.373 -1.855
H -3.346 1.278 -0.526
H 1.659 -0.058 0.567
C 3.125 3.761 3.675
H -0.760 1.041 -4.533
C -0.121 0.151 -2.650
C 3.496 4.364 2.476
C 0.011 -1.161 1.369
H 0.164 0.870 0.634
H 0.887 -2.199 2.926
H 2.082 2.106 4.581
C -0.693 -3.252 0.592
C 2.002 2.010 2.451
H 3.410 4.259 0.334
H -2.575 -1.516 -0.002
C -2.352 1.425 -0.953
C -0.088 1.262 -3.704
H -1.505 -3.213 1.335
H 0.911 1.395 -4.118
H -2.788 -1.317 -3.821
H -2.410 2.280 -1.629
N 0.922 -2.199 1.919

Structure: CC[Si](C)(C)[C@H]1CN[C@H]2CN[C@@H](CC(=O)c3ccccc3)[C@H]12